**Bond dissociation enthalpies of Cc1cc(N)n[nH]1, computed (isolated molecules, 298.15 K, machine-learned potential, ±0.4 kcal/mol)**

| bond | radicals formed | bond dissociation enthalpy (kcal/mol) |
| --- | --- | --- |
| C-C | [CH3] (methyl radical) + Nc1c[c][nH]n1 | 110.8 |
| C-N | Cc1c[c]n[nH]1 + [NH2] (amino radical) | 108.7 |
| C-H | [CH2]c1cc(N)n[nH]1 + [H] (hydrogen atom) | 89.3 |
| C-H | Cc1[c]c(N)n[nH]1 + [H] (hydrogen atom) | 120.6 |
| N-H | Cc1cc([NH])n[nH]1 + [H] (hydrogen atom) | 89.9 |
| N-H | CC1=CC(N)=N[N]1 + [H] (hydrogen atom) | 91.6 |